## Calculated electron affinities of radicals (isolated molecules, 298.15 K, machine-learned potential, ±0.02 eV)

radical	anion	electron affinity (eV)
CC(C)(C)[C]1CNC1=O	CC(C)(C)[C-]1CNC1=O	1.599
CC(C)(C)C1NC(=O)[C]1c1ccccc1	CC(C)(C)C1NC(=O)[C-]1c1ccccc1	1.990
CC(C)(C)C1NC(=O)[C]1Br	CC(C)(C)C1NC(=O)[C-]1Br	2.124
CC(C)(C)C1C[N]C1=O	CC(C)(C)C1C[N-]C1=O	2.801
CC(C)(C)C1[N]C(=O)C1c1ccccc1	CC(C)(C)C1[N-]C(=O)C1c1ccccc1	3.028
CC(C)(C)C1[N]C(=O)C1Br	CC(C)(C)C1[N-]C(=O)C1Br	3.314